# Tautomers, computed (gas phase, 298.15 K, ±0.5 kcal/mol)

{"tautomer_a": "NCCC(O)C(=O)CCl", "tautomer_b": "NCCC(=O)C(O)CCl", "delta_h_a_to_b_kcal_per_mol": -2.3, "delta_g_a_to_b_kcal_per_mol": -2.2}
{"tautomer_a": "NCCC(O)C(O)=CCl", "tautomer_b": "NCCC(=O)C(O)CCl", "delta_h_a_to_b_kcal_per_mol": -8.8, "delta_g_a_to_b_kcal_per_mol": -9.5}
{"tautomer_a": "NCC=C(O)C(O)CCl", "tautomer_b": "NCCC(=O)C(O)CCl", "delta_h_a_to_b_kcal_per_mol": -8.4, "delta_g_a_to_b_kcal_per_mol": -8.5}
{"tautomer_a": "NCCC(O)=C(O)CCl", "tautomer_b": "NCCC(=O)C(O)CCl", "delta_h_a_to_b_kcal_per_mol": -5.5, "delta_g_a_to_b_kcal_per_mol": -5.7}
{"tautomer_a": "NCCC(O)=C(O)O", "tautomer_b": "NCCC(=O)C(O)O", "delta_h_a_to_b_kcal_per_mol": -8.4, "delta_g_a_to_b_kcal_per_mol": -7.8}
{"tautomer_a": "NCC=C(O)C(O)O", "tautomer_b": "NCCC(=O)C(O)O", "delta_h_a_to_b_kcal_per_mol": -7.6, "delta_g_a_to_b_kcal_per_mol": -7.4}
{"tautomer_a": "NCCC(O)C(=O)O", "tautomer_b": "NCCC(=O)C(O)O", "delta_h_a_to_b_kcal_per_mol": 15.5, "delta_g_a_to_b_kcal_per_mol": 15.3}
{"tautomer_a": "NC1=CC=C(C(=O)C(=O)CCCO)CC1", "tautomer_b": "Nc1ccc(C(O)C(=O)CCCO)cc1", "delta_h_a_to_b_kcal_per_mol": -15.5, "delta_g_a_to_b_kcal_per_mol": -15.6}
{"tautomer_a": "N=C1CC=C(C(=O)C(=O)CCCO)CC1", "tautomer_b": "Nc1ccc(C(O)C(=O)CCCO)cc1", "delta_h_a_to_b_kcal_per_mol": -21.5, "delta_g_a_to_b_kcal_per_mol": -21.2}
{"tautomer_a": "N=C1C=CC(C(O)=C(O)CCCO)C=C1", "tautomer_b": "Nc1ccc(C(O)C(=O)CCCO)cc1", "delta_h_a_to_b_kcal_per_mol": -35.7, "delta_g_a_to_b_kcal_per_mol": -36.1}
{"tautomer_a": "NC1=CCC(=C(O)C(=O)CCCO)C=C1", "tautomer_b": "Nc1ccc(C(O)C(=O)CCCO)cc1", "delta_h_a_to_b_kcal_per_mol": -24.5, "delta_g_a_to_b_kcal_per_mol": -24.5}
{"tautomer_a": "Nc1ccc(CC(O)C(=O)CCO)cc1", "tautomer_b": "Nc1ccc(CC(=O)C(O)CCO)cc1", "delta_h_a_to_b_kcal_per_mol": 0.7, "delta_g_a_to_b_kcal_per_mol": 0.6}
{"tautomer_a": "Nc1ccc(CC(O)C(O)=CCO)cc1", "tautomer_b": "Nc1ccc(CC(=O)C(O)CCO)cc1", "delta_h_a_to_b_kcal_per_mol": -10.9, "delta_g_a_to_b_kcal_per_mol": -10.7}
{"tautomer_a": "Nc1ccc(C=C(O)C(O)CCO)cc1", "tautomer_b": "Nc1ccc(CC(=O)C(O)CCO)cc1", "delta_h_a_to_b_kcal_per_mol": -8.2, "delta_g_a_to_b_kcal_per_mol": -8.3}
{"tautomer_a": "Nc1ccc(CC(O)=C(O)CCO)cc1", "tautomer_b": "Nc1ccc(CC(=O)C(O)CCO)cc1", "delta_h_a_to_b_kcal_per_mol": -10.8, "delta_g_a_to_b_kcal_per_mol": -10.4}
{"tautomer_a": "O=C(Cl)C(O)CBr", "tautomer_b": "O=C(CBr)C(O)Cl", "delta_h_a_to_b_kcal_per_mol": 5.2, "delta_g_a_to_b_kcal_per_mol": 5.4}
{"tautomer_a": "OC(=CBr)C(O)Cl", "tautomer_b": "O=C(CBr)C(O)Cl", "delta_h_a_to_b_kcal_per_mol": -8.9, "delta_g_a_to_b_kcal_per_mol": -8.9}
{"tautomer_a": "OC(Cl)=C(O)CBr", "tautomer_b": "O=C(CBr)C(O)Cl", "delta_h_a_to_b_kcal_per_mol": -9.5, "delta_g_a_to_b_kcal_per_mol": -9.5}
{"tautomer_a": "OC(=CBr)C(O)c1cccs1", "tautomer_b": "O=C(CBr)C(O)c1cccs1", "delta_h_a_to_b_kcal_per_mol": -9.9, "delta_g_a_to_b_kcal_per_mol": -9.9}
{"tautomer_a": "OC(CBr)=C(O)c1cccs1", "tautomer_b": "O=C(CBr)C(O)c1cccs1", "delta_h_a_to_b_kcal_per_mol": -3.5, "delta_g_a_to_b_kcal_per_mol": -3.5}
{"tautomer_a": "O=C(c1cccs1)C(O)CBr", "tautomer_b": "O=C(CBr)C(O)c1cccs1", "delta_h_a_to_b_kcal_per_mol": 4.7, "delta_g_a_to_b_kcal_per_mol": 4.2}
{"tautomer_a": "OC(=CC(F)(F)F)C(O)C1CO1", "tautomer_b": "O=C(CC(F)(F)F)C(O)C1CO1", "delta_h_a_to_b_kcal_per_mol": -8.4, "delta_g_a_to_b_kcal_per_mol": -8.8}
{"tautomer_a": "OC(CC(F)(F)F)=C(O)C1CO1", "tautomer_b": "O=C(CC(F)(F)F)C(O)C1CO1", "delta_h_a_to_b_kcal_per_mol": -4.2, "delta_g_a_to_b_kcal_per_mol": -4.4}
{"tautomer_a": "O=C(C(O)CC(F)(F)F)C1CO1", "tautomer_b": "O=C(CC(F)(F)F)C(O)C1CO1", "delta_h_a_to_b_kcal_per_mol": -0.1, "delta_g_a_to_b_kcal_per_mol": -0.2}
{"tautomer_a": "OC(=C1CO1)C(O)CC(F)(F)F", "tautomer_b": "O=C(CC(F)(F)F)C(O)C1CO1", "delta_h_a_to_b_kcal_per_mol": -20.7, "delta_g_a_to_b_kcal_per_mol": -20.2}
{"tautomer_a": "OC(=CC1CC1)C(O)Br", "tautomer_b": "O=C(CC1CC1)C(O)Br", "delta_h_a_to_b_kcal_per_mol": -10.5, "delta_g_a_to_b_kcal_per_mol": -10.5}
{"tautomer_a": "O=C(Br)C(O)CC1CC1", "tautomer_b": "O=C(CC1CC1)C(O)Br", "delta_h_a_to_b_kcal_per_mol": 1.9, "delta_g_a_to_b_kcal_per_mol": 2.1}
{"tautomer_a": "OC(Br)=C(O)CC1CC1", "tautomer_b": "O=C(CC1CC1)C(O)Br", "delta_h_a_to_b_kcal_per_mol": -14.2, "delta_g_a_to_b_kcal_per_mol": -14.0}